# Computed acidities (gas phase, 298.15 K, machine-learned potential, ±0.02 eV)

## CC(=O)C1CC(C#N)CO1

ion formed	atom	deprotonation enthalpy (eV)
[CH2-]C(=O)C1CC(C#N)CO1	C	15.337
CC(=O)C1C[C-](C#N)CO1	C	15.561
CC(=O)[C-]1CC(C#N)CO1	C	15.567

## CC(=O)C1CC(C(=O)O)CO1

ion formed	atom	deprotonation enthalpy (eV)
CC(=O)C1CC(C(=O)[O-])CO1	O	14.477
CC(=O)[C-]1CC(C(=O)O)CO1	C	15.259
CC(=O)C1C[C-](C(=O)O)CO1	C	15.442

## CC(=O)C1CC(C(C)(C)C)CO1

ion formed	atom	deprotonation enthalpy (eV)
[CH2-]C(=O)C1CC(C(C)(C)C)CO1	C	15.757
CC(=O)[C-]1CC(C(C)(C)C)CO1	C	15.926

## CC(=O)C1CC(C)CO1

ion formed	atom	deprotonation enthalpy (eV)
[CH2-]C(=O)C1CC(C)CO1	C	15.802
CC(=O)[C-]1CC(C)CO1	C	16.027